## Deprotonation enthalpies, computed (gas phase, 298.15 K, ±2 kJ/mol)

### CC(C)C1COC(O)C1

{"ion_formed": "CC(C)C1COC([O-])C1", "atom": "O", "deprotonation_enthalpy_kj_per_mol": 1534}

### C=CC(OC=N)c1ccc(N)cc1

{"ion_formed": "C=CC(OC=N)c1ccc([NH-])cc1", "atom": "N", "deprotonation_enthalpy_kj_per_mol": 1508}

### C#Cc1cc(CC)cc(N(C)C)n1

{"ion_formed": "[C-]#Cc1cc(CC)cc(N(C)C)n1", "atom": "C", "deprotonation_enthalpy_kj_per_mol": 1554}